**Geometry, calculated (gas phase, Å, at the energy minimum)**

32
C8H12ClN5O5S
S 1.01 -0.88 -1.30
N -1.43 0.05 0.54
H -0.39 -0.35 3.01
C -0.04 0.39 -1.96
H 2.84 -1.59 0.79
H 0.79 4.06 -2.00
N 0.27 1.72 -1.95
O 2.34 -0.55 -1.66
H 0.01 -3.22 2.64
H -0.09 5.45 -2.58
C 1.82 -1.85 1.05
N -1.16 0.08 -2.55
H -1.65 -1.56 2.76
H -0.90 -1.94 0.46
C 1.66 -2.03 2.56
O -2.78 -0.41 0.58
O -2.05 4.02 -3.39
H 1.57 -2.79 0.56
N 0.29 -2.31 2.98
C -0.57 -1.04 0.98
H -1.40 0.79 1.23
H -3.03 -0.40 -0.34
C 0.87 -0.78 0.52
C -1.03 3.67 -2.85
Cl 1.41 0.84 1.04
H 2.30 -2.83 2.90
N -0.02 4.46 -2.43
O 0.42 -2.13 -1.67
O -1.66 1.31 -2.95
C -0.76 2.22 -2.56
H 1.98 -1.12 3.07
C -0.62 -1.29 2.50

Structure: NC(=O)c1nc(S(=O)(=O)[C@]2(Cl)CCNC[C@H]2NO)no1